A distorted molecule: computed positions (Å), displacements from the relaxed shape (Å), forces (eV/Å, ±0.009) and work on the way back, half of force times distance (eV); atoms in the order of the SMILES, hydrogens last

**COC/C=C\[C@@H]1C[C@H]1c1ccc(C#N)cc1**

atom	x (Å)	y (Å)	z (Å)	dx (Å)	dy (Å)	dz (Å)	Fx (eV/Å)	Fy (eV/Å)	Fz (eV/Å)	work (eV)
C1	1.824	0.143	2.083	0.020	-0.003	-0.010	-3.921	1.743	0.543	0.045
O2	1.562	1.469	1.579	0.040	0.030	-0.021	-0.766	-1.262	0.587	0.040
C3	0.849	2.216	2.561	0.003	-0.028	0.010	-1.984	1.687	-1.115	0.032
C4	-0.677	1.775	2.965	-0.134	0.001	0.061	6.084	0.757	-5.903	0.587
C5	-1.392	1.311	1.972	0.047	0.026	-0.067	-4.513	-1.386	2.995	0.224
C6	-1.239	1.151	0.565	-0.011	0.029	-0.025	2.149	0.470	0.222	0.008
C7	-2.350	0.933	-0.335	0.054	0.003	-0.007	-4.605	-0.088	1.702	0.130
C8	-1.476	-0.183	-0.043	0.016	0.050	-0.020	-0.966	-5.039	1.330	0.147
C9	-0.648	-0.863	-1.092	-0.040	-0.057	-0.020	1.456	3.024	0.915	0.124
C10	0.603	-0.225	-1.354	-0.032	0.030	0.036	-0.212	-2.364	-1.638	0.062
C11	1.414	-0.809	-2.393	-0.014	0.009	-0.011	-1.272	2.064	2.715	-0.003
C12	0.996	-1.923	-3.029	0.006	0.031	0.033	0.359	-1.177	-1.342	0.039
C13	1.768	-2.535	-4.085	-0.042	0.008	-0.006	2.475	-1.107	-2.434	0.049
N14	2.472	-2.986	-4.943	-0.001	0.034	-0.041	-2.382	1.384	2.748	0.032
C15	-0.213	-2.484	-2.701	0.032	0.040	0.043	-1.470	-3.695	-2.417	0.149
C16	-1.074	-1.977	-1.808	-0.044	-0.028	-0.050	0.730	1.776	1.502	0.078
H17	0.898	-0.438	2.308	0.011	-0.027	0.007	0.383	0.635	-0.220	0.007
H18	2.339	-0.368	1.406	-0.032	0.003	0.082	2.134	-1.910	-3.116	0.165
H19	2.380	0.190	2.939	-0.022	-0.010	-0.069	1.458	0.311	2.425	0.101
H20	0.770	3.258	2.081	-0.043	0.015	-0.034	0.245	-1.366	0.981	0.032
H21	1.461	2.236	3.426	0.017	-0.069	-0.040	0.459	0.331	1.098	0.029
H22	-0.868	1.795	3.926	-0.044	-0.048	-0.021	-1.424	-0.020	4.430	0.015
H23	-2.373	0.940	2.435	0.028	-0.020	0.012	0.784	0.278	-1.269	-0.001
H24	-0.383	1.688	0.233	0.009	0.025	0.053	0.401	0.259	-0.717	0.014
H25	-2.376	1.334	-1.285	-0.040	-0.032	0.027	0.203	0.872	-1.747	0.042
H26	-3.406	0.876	0.160	-0.015	-0.040	0.050	2.000	0.243	-0.981	0.044
H27	-1.958	-1.057	0.653	-0.045	-0.088	0.002	1.087	2.454	-1.344	0.134
H28	0.963	0.618	-0.772	-0.036	0.013	0.075	-0.132	-0.180	-0.167	0.005
H29	2.322	-0.343	-2.591	-0.067	0.046	0.032	1.481	0.512	-0.560	0.047
H30	-0.579	-3.428	-3.243	-0.001	-0.020	0.025	0.921	1.512	0.661	0.007
H31	-2.007	-2.391	-1.583	-0.019	-0.003	-0.068	-1.161	-0.716	0.119	-0.008

Sum of the work: 2.379 eV. Energy above the relaxed shape: 2.425 eV